Reaction thermochemistry (computed, gas phase, 298.15 K, from a machine-learned potential, ±0.6 kcal/mol)

{"reaction": "CCCC(C)CC(C)=O + ClCl = CCCC(C)CC(=O)CCl + Cl", "type": "chlorination of a saturated carbon", "reaction_enthalpy_kcal_per_mol": -25.2, "gibbs_energy_of_reaction_kcal_per_mol": -24.3}
{"reaction": "CCCC(C)CC(C)C + ClCl = CCCC(C)C(Cl)C(C)C + Cl", "type": "chlorination of a saturated carbon", "reaction_enthalpy_kcal_per_mol": -31.0, "gibbs_energy_of_reaction_kcal_per_mol": -29.7}
{"reaction": "CCCC(C)CC(N)=O + ClCl = CCCC(C)C(Cl)C(N)=O + Cl", "type": "chlorination of a saturated carbon", "reaction_enthalpy_kcal_per_mol": -30.2, "gibbs_energy_of_reaction_kcal_per_mol": -28.3}
{"reaction": "CCCC(C)CCC + C = CCC + CCCC(C)C", "type": "exchange of groups with methane", "reaction_enthalpy_kcal_per_mol": 1.9, "gibbs_energy_of_reaction_kcal_per_mol": 0.6}
{"reaction": "CCCC(C)CCO + ClCl = CCCC(CCl)CCO + Cl", "type": "chlorination of a saturated carbon", "reaction_enthalpy_kcal_per_mol": -29.8, "gibbs_energy_of_reaction_kcal_per_mol": -29.0}
{"reaction": "CCCC(C)CCl = C=C(C)CCC + Cl", "type": "loss of hydrogen chloride", "reaction_enthalpy_kcal_per_mol": 13.1, "gibbs_energy_of_reaction_kcal_per_mol": 2.3}
{"reaction": "CCCC(C)CN(C)C + ClCl = CCCC(C)CN(C)CCl + Cl", "type": "chlorination of a saturated carbon", "reaction_enthalpy_kcal_per_mol": -34.9, "gibbs_energy_of_reaction_kcal_per_mol": -34.2}
{"reaction": "CCCC(C)COC + C = CCCCC + CCOC", "type": "exchange of groups with methane", "reaction_enthalpy_kcal_per_mol": 3.6, "gibbs_energy_of_reaction_kcal_per_mol": 1.7}